## Computed heats of reaction (gas phase, 298.15 K, ±0.5 kcal/mol)

reaction: reaction enthalpy (kcal/mol)
- CC(C)(C)CCS + methane, C -> CCC(C)(C)C + methanethiol, CS: 3.7